Conformers of C=CC/C=C\C=C\OC, computed (gas phase, atoms numbered as in the SMILES, hydrogens last, machine-learned potential, ±0.1 kcal/mol):

conformer,shape,relative energy (kcal/mol)
1,C1-C2-C3-C4 -116°; C2-C3-C4-C5 -113°; C4-C5-C6-C7 -179°; C6-C7-O8-C9 0°,0.00
2,C1-C2-C3-C4 124°; C2-C3-C4-C5 -105°; C4-C5-C6-C7 -179°; C6-C7-O8-C9 0°,0.44
3,C1-C2-C3-C4 116°; C2-C3-C4-C5 111°; C4-C5-C6-C7 -180°; C6-C7-O8-C9 -172°,1.99
4,C1-C2-C3-C4 -117°; C2-C3-C4-C5 -114°; C4-C5-C6-C7 -179°; C6-C7-O8-C9 -171°,1.99
5,C1-C2-C3-C4 10°; C2-C3-C4-C5 -112°; C4-C5-C6-C7 -178°; C6-C7-O8-C9 -171°,2.08